## Calculated conformers of C#CC[C@H](N)S(C)(=O)=O (isolated molecules, atoms numbered as in the SMILES, hydrogens last, ±0.4 kJ/mol)

| conformer | shape | ΔE (kJ/mol) |
| --- | --- | --- |
| 1 | C2-C3-C4-N5 -60°; C3-C4-N5-H14 62°; C3-C4-S6-C7 -173° | 0.0 |
| 2 | C2-C3-C4-N5 49°; C3-C4-N5-H14 -175°; C3-C4-S6-C7 63° | 1.3 |
| 3 | C2-C3-C4-N5 -65°; C3-C4-N5-H14 54°; C3-C4-S6-C7 63° | 2.2 |
| 4 | C2-C3-C4-N5 -68°; C3-C4-N5-H14 -59°; C3-C4-S6-C7 -68° | 8.0 |
| 5 | C2-C3-C4-N5 -67°; C3-C4-N5-H14 -69°; C3-C4-S6-C7 -174° | 9.5 |

18
C#CC[C@H](N)S(C)(=O)=O conformer 1, 0.0 kJ/mol
C 2.108 -1.552 -2.504
C 1.407 -1.521 -1.523
C 0.552 -1.418 -0.346
C -0.014 0.007 -0.237
N 0.950 1.076 -0.119
S -1.052 0.056 1.227
C -1.812 1.645 1.157
O -0.171 0.023 2.362
O -2.067 -0.947 1.079
H 2.726 -1.610 -3.365
H 1.127 -1.641 0.555
H -0.265 -2.136 -0.405
H -0.674 0.203 -1.083
H 1.529 1.101 -0.948
H 1.554 0.901 0.676
H -2.441 1.696 0.273
H -1.037 2.404 1.144
H -2.418 1.713 2.058

18
C#CC[C@H](N)S(C)(=O)=O conformer 2, 1.3 kJ/mol
C -0.219 -2.582 0.941
C 0.133 -1.892 0.019
C 0.587 -1.043 -1.083
C 0.927 0.383 -0.651
N 1.778 0.414 0.499
S -0.538 1.450 -0.524
C -1.573 0.775 0.739
O -1.240 1.370 -1.774
O -0.051 2.717 -0.049
H -0.535 -3.211 1.737
H 1.492 -1.479 -1.504
H -0.166 -1.010 -1.870
H 1.424 0.880 -1.489
H 1.928 1.363 0.814
H 1.397 -0.138 1.257
H -1.010 0.694 1.664
H -2.378 1.497 0.851
H -1.956 -0.189 0.423

18
C#CC[C@H](N)S(C)(=O)=O conformer 3, 2.2 kJ/mol
C 0.150 -3.507 -0.394
C -0.276 -2.393 -0.217
C -0.733 -1.020 -0.015
C 0.269 -0.035 -0.611
N 1.537 -0.096 0.080
S -0.335 1.653 -0.516
C -0.493 1.988 1.210
O 0.719 2.480 -1.031
O -1.637 1.683 -1.116
H 0.502 -4.496 -0.548
H -0.834 -0.834 1.056
H -1.705 -0.872 -0.484
H 0.321 -0.188 -1.696
H 1.869 -1.053 0.093
H 2.222 0.473 -0.399
H 0.447 1.748 1.697
H -0.703 3.053 1.273
H -1.320 1.416 1.619

18
C#CC[C@H](N)S(C)(=O)=O conformer 4, 8.0 kJ/mol
C 1.689 0.384 3.123
C 0.868 0.168 2.269
C -0.110 -0.117 1.223
C 0.279 0.527 -0.104
N 0.202 1.958 -0.032
S -0.819 -0.054 -1.429
C -0.447 -1.767 -1.662
O -0.418 0.640 -2.621
O -2.172 0.057 -0.956
H 2.406 0.584 3.879
H -1.096 0.252 1.511
H -0.200 -1.197 1.107
H 1.285 0.230 -0.403
H -0.739 2.251 0.205
H 0.439 2.372 -0.925
H -0.727 -2.334 -0.780
H 0.609 -1.876 -1.894
H -1.050 -2.077 -2.512